Calculated effects of one substituent (isolated molecules, 298.15 K, from a machine-learned potential, ±2 kJ/mol)

**Bond dissociation enthalpy**

substituent	molecule	product	bond dissociation enthalpy (kJ/mol)
trifluoromethyl	FC(F)(F)c1ccc2ccoc2c1	FC(F)(F)c1[c]c2occc2cc1 + [H]	488
carbamoyl	NC(=O)c1ccc2ccoc2c1	NC(=O)c1[c]c2occc2cc1 + [H]	474
benzyl	c1ccc(Cc2ccc3ccoc3c2)cc1	[c]1c(Cc2ccccc2)ccc2ccoc12 + [H]	481
phenyl	c1ccc(-c2ccc3ccoc3c2)cc1	[c]1c(-c2ccccc2)ccc2ccoc12 + [H]	481
chloro	Clc1ccc2ccoc2c1	Clc1[c]c2occc2cc1 + [H]	489
isopropyl	CC(C)c1ccc2ccoc2c1	CC(C)c1[c]c2occc2cc1 + [H]	479
formyl	O=Cc1ccc2ccoc2c1	O=Cc1[c]c2occc2cc1 + [H]	484
nitro	O=[N+]([O-])c1ccc2ccoc2c1	O=[N+]([O-])c1[c]c2occc2cc1 + [H]	494
fluoro	Fc1ccc2ccoc2c1	Fc1[c]c2occc2cc1 + [H]	493
acetoxy	CC(=O)Oc1ccc2ccoc2c1	CC(=O)Oc1[c]c2occc2cc1 + [H]	490
acetamido	CC(=O)Nc1ccc2ccoc2c1	CC(=O)Nc1[c]c2occc2cc1 + [H]	484
acetyl	CC(=O)c1ccc2ccoc2c1	CC(=O)c1[c]c2occc2cc1 + [H]	478
amino	Nc1ccc2ccoc2c1	Nc1[c]c2occc2cc1 + [H]	484
dimethylamino	CN(C)c1ccc2ccoc2c1	CN(C)c1[c]c2occc2cc1 + [H]	477
carboxy	O=C(O)c1ccc2ccoc2c1	O=C(O)c1[c]c2occc2cc1 + [H]	486
methyl	Cc1ccc2ccoc2c1	Cc1[c]c2occc2cc1 + [H]	481
cyclopropyl	c1cc2ccc(C3CC3)cc2o1	[c]1c(C2CC2)ccc2ccoc12 + [H]	479
vinyl	C=Cc1ccc2ccoc2c1	C=Cc1[c]c2occc2cc1 + [H]	480
mercapto	Sc1ccc2ccoc2c1	Sc1[c]c2occc2cc1 + [H]	482
methoxy	COc1ccc2ccoc2c1	COc1[c]c2occc2cc1 + [H]	482

substituent	molecule	product	bond dissociation enthalpy (kJ/mol)
phenyl	O=C(O)NC(=S)Nc1ccccc1	O=C(O)NC(=S)[N]c1ccccc1 + [H]	394
H	NC(=S)NC(=O)O	[NH]C(=S)NC(=O)O + [H]	417
aminomethyl	NCNC(=S)NC(=O)O	NC[N]C(=S)NC(=O)O + [H]	436
4-chlorophenyl	O=C(O)NC(=S)Nc1ccc(Cl)cc1	O=C(O)NC(=S)[N]c1ccc(Cl)cc1 + [H]	394
oxiranyl	O=C(O)NC(=S)NC1CO1	O=C(O)NC(=S)[N]C1CO1 + [H]	413
methylthio	CSNC(=S)NC(=O)O	CS[N]C(=S)NC(=O)O + [H]	384

**Proton affinity**

substituent	molecule	product	proton affinity (kJ/mol)
2-thienyl	Nc1ccc(C(N)(O)Cc2cccs2)cc1	Nc1ccc(C([NH3+])(O)Cc2cccs2)cc1	948
formyl	Nc1ccc(C(N)(O)CC=O)cc1	Nc1ccc(C([NH3+])(O)CC=O)cc1	943
aminomethyl	NCCC(N)(O)c1ccc(N)cc1	NCCC([NH3+])(O)c1ccc(N)cc1	982
H	CC(N)(O)c1ccc(N)cc1	CC([NH3+])(O)c1ccc(N)cc1	939
hydroxy	Nc1ccc(C(N)(O)CO)cc1	Nc1ccc(C([NH3+])(O)CO)cc1	948
fluoro	Nc1ccc(C(N)(O)CF)cc1	Nc1ccc(C([NH3+])(O)CF)cc1	922